Conformers, computed (isolated molecules, atoms numbered as in the SMILES, hydrogens last, machine-learned potential, ±0.004 eV)

COc1cncc2ccc(N(C)CN)cc12

| conformer | shape | ΔE (eV) |
| --- | --- | --- |
| 1 | C1-O2-C3-C4 0°; C9-C10-N11-C12 -173°; C10-N11-C13-N14 -65°; N11-C13-N14-H29 -59° | 0.000 |
| 2 | C1-O2-C3-C4 -1°; C9-C10-N11-C12 -17°; C10-N11-C13-N14 70°; N11-C13-N14-H29 60° | 0.017 |
| 3 | C1-O2-C3-C4 -1°; C9-C10-N11-C12 172°; C10-N11-C13-N14 71°; N11-C13-N14-H29 171° | 0.060 |
| 4 | C1-O2-C3-C4 1°; C9-C10-N11-C12 -57°; C10-N11-C13-N14 -69°; N11-C13-N14-H29 64° | 0.083 |

C[C@@]1(C(F)F)NCN[C@@H]2CNCC[C@@H]21

| conformer | shape | ΔE (eV) |
| --- | --- | --- |
| 1 | C1-C2-C3-F4 168°; C1 on C2 axial; C3 on C2 equatorial; C10 on C9 equatorial; C13 on C14 axial; N8 on C9 axial; C2 on C14 equatorial | 0.000 |
| 2 | C1-C2-C3-F4 -68°; C1 on C2 axial; C3 on C2 equatorial; C10 on C9 equatorial; C13 on C14 axial; N8 on C9 axial; C2 on C14 equatorial | 0.041 |
| 3 | C1-C2-C3-F4 46°; C1 on C2 axial; C3 on C2 equatorial; C10 on C9 equatorial; C13 on C14 axial; N8 on C9 axial; C2 on C14 equatorial | 0.085 |
| 4 | C1-C2-C3-F4 53°; C1 on C2 axial; C3 on C2 equatorial; C10 on C9 equatorial; C13 on C14 axial; N8 on C9 axial; C2 on C14 equatorial | 0.138 |
| 5 | C1-C2-C3-F4 -179°; C1 on C2 equatorial; C3 on C2 axial; C10 on C9 axial; C13 on C14 equatorial; N8 on C9 equatorial; C2 on C14 axial | 0.201 |

CC(=O)CC(=N)OCC(N)=O

| conformer | shape | ΔE (eV) |
| --- | --- | --- |
| 1 | C1-C2-C4-C5 175°; C2-C4-C5-N6 107°; C4-C5-O7-C8 178°; C5-O7-C8-C9 -83°; O7-C8-C9-N10 -5°; hydrogen bond N10-H···O3 2.05 Å | 0.000 |
| 2 | C1-C2-C4-C5 -179°; C2-C4-C5-N6 -105°; C4-C5-O7-C8 -177°; C5-O7-C8-C9 85°; O7-C8-C9-N10 4°; hydrogen bond N10-H···O3 2.04 Å | 0.001 |
| 3 | C1-C2-C4-C5 -178°; C2-C4-C5-N6 106°; C4-C5-O7-C8 177°; C5-O7-C8-C9 -75°; O7-C8-C9-N10 -15°; hydrogen bond N10-H···O3 2.01 Å | 0.022 |
| 4 | C1-C2-C4-C5 -175°; C2-C4-C5-N6 -4°; C4-C5-O7-C8 171°; C5-O7-C8-C9 90°; O7-C8-C9-N10 -60°; hydrogen bond N6-H···O3 2.01 Å; hydrogen bond N10-H···N6 2.07 Å | 0.084 |
| 5 | C1-C2-C4-C5 -177°; C2-C4-C5-N6 -1°; C4-C5-O7-C8 180°; C5-O7-C8-C9 -176°; O7-C8-C9-N10 3°; hydrogen bond N6-H···O3 2.04 Å | 0.115 |

C[C@@H]([C@@H]1CCS1)[C@@](N)(C#N)/C=N/c1cnccn1

| conformer | shape | ΔE (eV) |
| --- | --- | --- |
| 1 | C1-C2-C3-C4 -63°; C1-C2-C7-N8 -62°; C2-C7-N8-H28 96°; C2-C7-C11-N12 126°; C11-N12-C13-C14 154° | 0.000 |
| 2 | C1-C2-C3-C4 43°; C1-C2-C7-N8 -63°; C2-C7-N8-H28 86°; C2-C7-C11-N12 134°; C11-N12-C13-C14 -158° | 0.085 |
| 3 | C1-C2-C3-C4 -57°; C1-C2-C7-N8 -58°; C2-C7-N8-H28 -175°; C2-C7-C11-N12 -86°; C11-N12-C13-C14 -150° | 0.100 |
| 4 | C1-C2-C3-C4 -56°; C1-C2-C7-N8 179°; C2-C7-N8-H28 54°; C2-C7-C11-N12 87°; C11-N12-C13-C14 -152° | 0.120 |
| 5 | C1-C2-C3-C4 41°; C1-C2-C7-N8 55°; C2-C7-N8-H28 -82°; C2-C7-C11-N12 104°; C11-N12-C13-C14 -156° | 0.150 |

C[C@@H]([C@@H]1CCS1)[C@@](N)(C#N)/C=N\c1cnccn1

| conformer | shape | ΔE (eV) |
| --- | --- | --- |
| 1 | C1-C2-C3-C4 -57°; C1-C2-C7-N8 -179°; C2-C7-N8-H28 64°; C2-C7-C11-N12 48°; C11-N12-C13-C14 -127°; hydrogen bond N8-H···N18 2.17 Å | 0.000 |
| 2 | C1-C2-C3-C4 44°; C1-C2-C7-N8 49°; C2-C7-N8-H28 56°; C2-C7-C11-N12 -153°; C11-N12-C13-C14 131°; hydrogen bond N8-H···N18 2.23 Å | 0.017 |
| 3 | C1-C2-C3-C4 -60°; C1-C2-C7-N8 -179°; C2-C7-N8-H28 -174°; C2-C7-C11-N12 93°; C11-N12-C13-C14 122° | 0.031 |
| 4 | C1-C2-C3-C4 -69°; C1-C2-C7-N8 159°; C2-C7-N8-H28 158°; C2-C7-C11-N12 86°; C11-N12-C13-C14 119° | 0.040 |

C[C@@H]([C@@H]1CCS1)[C@](N)(C#N)/C=N/c1cnccn1

| conformer | shape | ΔE (eV) |
| --- | --- | --- |
| 1 | C1-C2-C3-C4 -62°; C1-C2-C7-N8 58°; C2-C7-N8-H28 -65°; C2-C7-C11-N12 117°; C11-N12-C13-C14 152° | 0.000 |
| 2 | C1-C2-C3-C4 -63°; C1-C2-C7-N8 -68°; C2-C7-N8-H28 150°; C2-C7-C11-N12 -132°; C11-N12-C13-C14 154° | 0.039 |
| 3 | C1-C2-C3-C4 -60°; C1-C2-C7-N8 179°; C2-C7-N8-H28 89°; C2-C7-C11-N12 -103°; C11-N12-C13-C14 154° | 0.051 |
| 4 | C1-C2-C3-C4 40°; C1-C2-C7-N8 166°; C2-C7-N8-H28 -82°; C2-C7-C11-N12 -130°; C11-N12-C13-C14 157° | 0.054 |
| 5 | C1-C2-C3-C4 39°; C1-C2-C7-N8 54°; C2-C7-N8-H28 -63°; C2-C7-C11-N12 115°; C11-N12-C13-C14 155° | 0.100 |